## Electron affinities of radicals (calculated, gas phase, 298.15 K, machine-learned potential, ±0.02 eV)

radical	anion	electron affinity (eV)
[NH]NC1CCC(C=Nc2ccccc2)Cc2ncccc2S1	[NH-]NC1CCC(C=Nc2ccccc2)Cc2ncccc2S1	0.752
[NH]Nc1cccc(S)c1	[NH-]Nc1cccc(S)c1	0.759
N[N]c1cccc(S)c1	N[N-]c1cccc(S)c1	1.408
NNc1cccc([S])c1	NNc1cccc([S-])c1	2.399
O=C(NC([S])Cl)c1ccccc1	O=C(NC([S-])Cl)c1ccccc1	3.108
O=C([N]C(S)Cl)c1ccccc1	O=C([N-]C(S)Cl)c1ccccc1	3.654